Conformers of CCc1cccc(NCC(F)(F)F)c1, calculated (isolated molecules, atoms numbered as in the SMILES, hydrogens last, ±0.4 kJ/mol):

conformer: shape | relative energy (kJ/mol)
1: C1-C2-C3-C4 -95°; C6-C7-N8-C9 163°; C7-N8-C9-C10 -78°; N8-C9-C10-F11 -176° | 0.00
2: C1-C2-C3-C4 92°; C6-C7-N8-C9 -21°; C7-N8-C9-C10 -78°; N8-C9-C10-F11 -176° | 0.56
3: C1-C2-C3-C4 -86°; C6-C7-N8-C9 -21°; C7-N8-C9-C10 -78°; N8-C9-C10-F11 64° | 0.59
4: C1-C2-C3-C4 -86°; C6-C7-N8-C9 -17°; C7-N8-C9-C10 179°; N8-C9-C10-F11 55° | 0.99
5: C1-C2-C3-C4 -89°; C6-C7-N8-C9 -165°; C7-N8-C9-C10 180°; N8-C9-C10-F11 -175° | 1.11